Computed isomers (gas phase, 298.15 K):

C17H14O3 (±0.9 kcal/mol)

isomer: ΔH relative to the lowest isomer listed (kcal/mol)
O=C(O)c1cccc(C(=O)[C@H]2CCc3ccccc32)c1: 0.0
C=Cc1ccccc1C(=O)c1ccccc1C(=O)OC: 29.4
C#Cc1ccc(C(=O)Oc2cccc(OC)c2C)cc1: 60.5

C9H13NO3S (±0.6 kcal/mol)

CCNS(=O)(=O)c1cccc(CO)c1: 0.0
COCNS(=O)(=O)Cc1ccccc1: 3.5
CCO[C@H]1CSC[C@H]1C(=O)OCC#N: 3.7

C8H9FO2 (±0.2 kcal/mol)

O=C(O)C/C=C/C=C/C=C\F: 0.0
O=C(O)C/C=C/C=C/C=C/F: 0.5
O=C(O)C/C=C/C=C\C=C/F: 1.5
O=C(O)C/C=C/C=C\C=C\F: 1.8

C9H12N2O (±0.2 kcal/mol)

C#CCC/C(=N\CCC#N)OC: 0.0
C#CCC/C(=N/CCC#N)OC: 3.6